**Effects of one substituent (computed, isolated molecules, 298.15 K, ±1.9 kJ/mol)**

Bond dissociation enthalpy

substituent: molecule; product; bond dissociation enthalpy (kJ/mol)
- isopropyl: CC(C)c1cccnc1CCl; CC(C)c1c[c]cnc1CCl + [H]; 474
- cyclobutyl: ClCc1ncccc1C1CCC1; ClCc1nc[c]cc1C1CCC1 + [H]; 474
- mercapto: Sc1cccnc1CCl; Sc1c[c]cnc1CCl + [H]; 475
- silyl: [SiH3]c1cccnc1CCl; [SiH3]c1c[c]cnc1CCl + [H]; 475
- 2-furyl: ClCc1ncccc1-c1ccco1; ClCc1nc[c]cc1-c1ccco1 + [H]; 475
- 4-pyridyl: ClCc1ncccc1-c1ccncc1; ClCc1nc[c]cc1-c1ccncc1 + [H]; 475
- H: ClCc1ccccn1; ClCc1cc[c]cn1 + [H]; 475

- vinyl: C=CCC(=O)CCN; [CH2]C=C + NCC[C]=O; 289
- ethynyl: C#CCC(=O)CCN; C#C[CH2] + NCC[C]=O; 302
- dimethylamino: CN(C)CC(=O)CCN; [CH2]N(C)C + NCC[C]=O; 312
- cyano: N#CCC(=O)CCN; [CH2]C#N + NCC[C]=O; 316
- methylthio: CSCC(=O)CCN; [CH2]SC + NCC[C]=O; 323
- mercapto: NCCC(=O)CS; NCC[C]=O + [CH2]S; 324
- amino: NCCC(=O)CN; NCC[C]=O + [CH2]N; 325
- acetyl: CC(=O)CC(=O)CCN; [CH2]C(C)=O + NCC[C]=O; 326
- acetamido: CC(=O)NCC(=O)CCN; [CH2]NC(C)=O + NCC[C]=O; 332
- methoxy: COCC(=O)CCN; [CH2]OC + NCC[C]=O; 333
- carbamoyl: NCCC(=O)CC(N)=O; NCC[C]=O + [CH2]C(N)=O; 343
- hydroxy: NCCC(=O)CO; NCC[C]=O + [CH2]O; 347
- acetoxy: CC(=O)OCC(=O)CCN; [CH2]OC(C)=O + NCC[C]=O; 348
- methyl: CCC(=O)CCN; [CH2]C + NCC[C]=O; 353
- isopropyl: CC(C)CC(=O)CCN; [CH2]C(C)C + NCC[C]=O; 355
- benzyl: NCCC(=O)CCc1ccccc1; NCC[C]=O + [CH2]Cc1ccccc1; 356
- aminomethyl: NCCC(=O)CCN; [CH2]CN + NCC[C]=O; 360
- dimethylphosphoryl: CP(C)(=O)CC(=O)CCN; [CH2]P(C)(C)=O + NCC[C]=O; 361
- hydroxymethyl: NCCC(=O)CCO; NCC[C]=O + [CH2]CO; 363
- methylsulfonyl: CS(=O)(=O)CC(=O)CCN; [CH2]S(C)(=O)=O + NCC[C]=O; 363

Hydrogenation of the C=O bond with [H][H]

substituent: molecule; product; reaction enthalpy (kJ/mol)
- nitro: CP(C)(=O)CC(=O)C[N+](=O)[O-]; CP(C)(=O)CC(O)C[N+](=O)[O-]; -86
- trifluoromethyl: CP(C)(=O)CC(=O)CC(F)(F)F; CP(C)(=O)CC(O)CC(F)(F)F; -78
- methoxy: COCC(=O)CP(C)(C)=O; COCC(O)CP(C)(C)=O; -76
- acetamido: CC(=O)NCC(=O)CP(C)(C)=O; CC(=O)NCC(O)CP(C)(C)=O; -72
- H: CC(=O)CP(C)(C)=O; CC(O)CP(C)(C)=O; -66
- aminomethyl: CP(C)(=O)CC(=O)CCN; CP(C)(=O)CC(O)CCN; -62
- benzyl: CP(C)(=O)CC(=O)CCc1ccccc1; CP(C)(=O)CC(O)CCc1ccccc1; -56
- hydroxymethyl: CP(C)(=O)CC(=O)CCO; CP(C)(=O)CC(O)CCO; -55